Calculated electron affinities of radicals (gas phase, 298.15 K, ±1.8 kJ/mol)

radical: anion, electron affinity (kJ/mol)
- Oc1cc([S])no1: Oc1cc([S-])no1, 270
- [O]c1cc(S)on1: [O-]c1cc(S)on1, 279
- [O]c1cc(S)no1: [O-]c1cc(S)no1, 281
- Oc1cc([S])on1: Oc1cc([S-])on1, 282